Reaction enthalpies from bond strengths (computed, isolated molecules, 298.15 K, bond dissociation enthalpies in kJ/mol, ±2 kJ/mol)

CC(C)(C)C1CCCC1C(N)=O + CCl → C + CC(C)(C)C1CCCC1(Cl)C(N)=O: ΔH -20.6 kJ/mol
  broken: H-C in CC(C)(C)C1CCCC1C(N)=O 383.4, C-Cl in CCl 349.7
  formed: H-C in C 438.0, C-Cl in CC(C)(C)C1CCCC1(Cl)C(N)=O 315.7